**Proton affinities, calculated (isolated molecules, 298.15 K, ±0.5 kcal/mol)**

CC(=O)C1CCC(N)C1:

| ion formed | atom | proton affinity (kcal/mol) |
| --- | --- | --- |
| CC(=O)C1CCC([NH3+])C1 | N | 234.1 |

CC(=O)NC1CCC(C(F)(F)F)C1:

| ion formed | atom | proton affinity (kcal/mol) |
| --- | --- | --- |
| CC(=[OH+])NC1CCC(C(F)(F)F)C1 | O | 213.8 |

CC(=O)NC1CCC(C=O)C1:

| ion formed | atom | proton affinity (kcal/mol) |
| --- | --- | --- |
| CC(=[OH+])NC1CCC(C=O)C1 | O | 223.6 |